**Calculated bond strengths (gas phase, 298.15 K, ±0.5 kcal/mol)**

**O=CCCC(=O)CCO**

bond: radicals formed | bond dissociation enthalpy (kcal/mol)
C-C: [CH]=O + [CH2]CC(=O)CCO | 85.1
C-C: [CH2]C=O + [CH2]C(=O)CCO | 78.7
C-C: [CH2]CC=O + O=[C]CCO | 86.3
C-C: O=[C]CCC=O + [CH2]CO | 87.7
C-C: [CH2]C(=O)CCC=O + [CH2]O | 83.5
C-O: [CH2]CC(=O)CCC=O + [OH] | 96.0
C-H: O=[C]CCC(=O)CCO + [H] | 90.4
C-H: O=C[CH]CC(=O)CCO + [H] | 92.2
C-H: O=CC[CH]C(=O)CCO + [H] | 93.9
C-H: O=CCCC(=O)[CH]CO + [H] | 94.3
C-H: O=CCCC(=O)C[CH]O + [H] | 94.5
O-H: [O]CCC(=O)CCC=O + [H] | 107.3

**COc1nc(Cl)cs1**

C-O: [CH3] + [O]c1nc(Cl)cs1 | 57.6
C-O: C[O] + Clc1cs[c]n1 | 105.4
C-Cl: COc1n[c]cs1 + [Cl] | 97.1
C-H: [CH2]Oc1nc(Cl)cs1 + [H] | 99.7
C-H: COc1nc(Cl)[c]s1 + [H] | 120.2

**SC1COC2OCCC12**

C-S: [SH] + [CH]1COC2OCCC12 | 72.7
S-H: [S]C1COC2OCCC12 + [H] | 88.1
C-H: S[C]1COC2OCCC12 + [H] | 92.1
C-H: SC1[CH]OC2OCCC12 + [H] | 94.1
C-H: SC1CO[C]2OCCC21 + [H] | 98.9
C-H: SC1COC2O[CH]CC12 + [H] | 94.9
C-H: SC1COC2OC[CH]C12 + [H] | 98.2
C-H: SC1COC2OCC[C]12 + [H] | 102.0

**CN(C)CSC[N+](=O)[O-]**

C-N: [CH3] + C[N]CSC[N+](=O)[O-] | 80.6
C-N: C[N]C + [CH2]SC[N+](=O)[O-] | 76.5
C-S: [CH2]N(C)C + O=[N+]([O-])C[S] | 70.2
C-S: CN(C)C[S] + [CH2][N+](=O)[O-] | 72.7
C-H: [CH2]N(C)CSC[N+](=O)[O-] + [H] | 92.0
C-H: CN(C)[CH]SC[N+](=O)[O-] + [H] | 88.9
C-H: CN(C)CS[CH][N+](=O)[O-] + [H] | 88.8
C-N: [CH2]SCN(C)C + O=[N+][O-] | 52.9